# Isomers (computed, isolated molecules, 298.15 K)

## C12H17ClFNOS2 (±1.2 kJ/mol)

{"isomer": "C[C@H](C#CS)CS[C@H]1N[C@]2(Cl)C[C@@H](F)CC[C@@H]2O1", "relative_enthalpy_kj_per_mol": 0}
{"isomer": "C[C@H](C#CS)CS[C@H]1N[C@]2(Cl)C[C@H](F)CC[C@@H]2O1", "relative_enthalpy_kj_per_mol": 3}
{"isomer": "C[C@H](C#CS)CS[C@@H]1N[C@@]2(Cl)C[C@H](F)CC[C@H]2O1", "relative_enthalpy_kj_per_mol": 4}
{"isomer": "C[C@H](C#CS)CS[C@H]1N[C@]2(Cl)C[C@@H](F)CC[C@H]2O1", "relative_enthalpy_kj_per_mol": 32}

## C16H15Cl (±1.1 kJ/mol)

{"isomer": "Clc1ccc([C@H]2CC[C@@H]2c2ccccc2)cc1", "relative_enthalpy_kj_per_mol": 0}
{"isomer": "Clc1ccc([C@H]2CC[C@H]2c2ccccc2)cc1", "relative_enthalpy_kj_per_mol": 7}

## C11H11N5 (±3 kJ/mol)

{"isomer": "CC(C)c1nc2nccnc2c(N)c1C#N", "relative_enthalpy_kj_per_mol": 0}
{"isomer": "C(=C/c1ncnc2c1CCC2)/c1ncn[nH]1", "relative_enthalpy_kj_per_mol": 64}
{"isomer": "c1cc(C[C@H]2CCc3nncnc32)cnn1", "relative_enthalpy_kj_per_mol": 244}

## C12H10N2O4 (±1.2 kJ/mol)

{"isomer": "CC#C/C=N\\OC(=O)Cc1ccc([N+](=O)[O-])cc1", "relative_enthalpy_kj_per_mol": 0}
{"isomer": "CC#C/C=N/OC(=O)Cc1ccc([N+](=O)[O-])cc1", "relative_enthalpy_kj_per_mol": 6}

## C8H13NO3 (±0.9 kJ/mol)

{"isomer": "CC(C)C/C=C/C(=O)C[N+](=O)[O-]", "relative_enthalpy_kj_per_mol": 0}
{"isomer": "CC(C)C/C=C\\C(=O)C[N+](=O)[O-]", "relative_enthalpy_kj_per_mol": 10}

## C5H9NO2 (±0.8 kJ/mol)

{"isomer": "COC/C=N/C(C)=O", "relative_enthalpy_kj_per_mol": 0}
{"isomer": "COC/C=N\\C(C)=O", "relative_enthalpy_kj_per_mol": 1}